**Electron affinities of radicals, computed (gas phase, 298.15 K, ±1.8 kJ/mol)**

radical: anion | electron affinity (kJ/mol)
ClC1=C[N]N=C1: Clc1cn[n-]c1 | 307